A relaxed molecule: computed positions (Å); atoms in no particular order

20
C8H7F3O2
C -0.945 1.093 -1.017
H -1.117 2.533 0.541
H 0.958 -3.210 1.956
H -0.913 -0.597 -2.285
O -1.852 1.601 -1.631
F 0.952 3.246 -0.927
C -0.299 -0.204 -1.476
C 0.406 -2.596 1.268
C 0.935 2.372 0.083
H 0.690 0.027 -1.873
H -1.750 -2.900 1.768
C -0.941 -2.470 1.208
C -0.141 -1.188 -0.377
F 1.304 3.026 1.188
C 0.929 -1.754 0.233
H 1.961 -1.585 -0.019
C -0.424 1.745 0.259
F 1.887 1.460 -0.171
H -0.343 1.014 1.061
O -1.297 -1.612 0.212

Bonds of each atom but hydrogen, with their lengths:
C1: O5 1.207, C7 1.520, C17 1.525
O5: C1 1.207
F6: C9 1.336
C7: C1 1.520, H4 1.089, H10 1.090, C13 1.484
C8: H3 1.075, C12 1.354, C15 1.433
C9: F6 1.336, F14 1.336, C17 1.507, F18 1.343
C12: C8 1.354, H11 1.074, O20 1.362
C13: C7 1.484, C15 1.355, O20 1.365
F14: C9 1.336
C15: C8 1.433, C13 1.355, H16 1.076
C17: C1 1.525, H2 1.087, C9 1.507, H19 1.088
F18: C9 1.343
O20: C12 1.362, C13 1.365

Double bond: C1=O5
Aromatic bonds: C8:C12, C8:C15, C12:O20, C13:C15, C13:O20

SMILES: O=C(Cc1ccco1)CC(F)(F)F

Atoms in the order of the SMILES: O5, C1, C7, C13, C15, C8, C12, O20, C17, C9, F18, F14, F6